Fish of single atoms of S, S15, calculated

Start (Å):
S 6.07 -0.06 0.08
S 4.21 1.03 0.07
S 2.24 1.95 -0.03
S 0.30 2.86 0.02
S -1.38 1.84 0.03
S -3.05 0.44 -0.04
S -4.61 -0.96 0.07
S -6.12 -2.14 -0.05
S -6.14 0.03 0.09
S -6.00 2.15 0.02
S -4.65 1.04 -0.03
S -1.32 -1.90 -0.13
S 0.23 -2.86 -0.00
S 2.19 -1.89 -0.08
S 4.09 -0.97 0.11

Relaxed: 3 S3 and 3 S2
Energy released: 19.5 eV, ±2%

---

Snake of single atoms of Cl and Na, Na3Cl9

Start (Å):
Cl (0.00, 0.08, 0.06); Cl (1.38, 2.17, 0.03); Cl (3.46, 3.40, 0.09); Cl (5.34, 1.83, 0.12); Cl (6.75, -0.34, -0.03); Na (8.28, -2.53, -0.04); Na (10.33, -3.35, 0.03); Cl (12.09, -1.48, 0.06); Na (13.45, 0.75, 0.02); Cl (15.12, 2.89, 0.07); Cl (17.41, 3.11, 0.01); Cl (18.99, 1.19, -0.09)

Relaxed: NaCl5 and Na2Cl4
Energy released: 7.8 eV, ±2%

Heated to 2200 K, 1.5 ps at each temperature: Na3Cl3 and 3 Cl2

---

Snake of single atoms of H, O and Si, Si4H4O4

Start (Å):
Si -0.08 -0.07 -0.02
O 0.72 1.03 0.01
H 1.72 1.69 0.09
Si 2.67 0.86 -0.09
O 3.46 -0.19 -0.04
H 4.20 -1.25 -0.01
Si 5.38 -1.66 -0.05
O 6.33 -0.75 0.07
H 6.99 0.36 -0.03
Si 7.68 1.47 0.01
O 8.90 1.71 -0.00
H 9.74 0.62 0.03

Relaxed: Si4H4O4
Energy released: 2816 kJ/mol, ±2%

Relaxed positions (Å):
Si 2.77 -0.14 -0.55
O 3.47 1.17 0.39
H 2.90 1.60 1.03
Si 5.55 0.28 -1.25
O 4.01 -0.20 -1.63
H 3.72 -1.43 0.56
Si 5.23 -1.71 1.05
O 6.01 -0.88 -0.09
H 6.40 0.02 -2.43
Si 5.21 2.31 0.02
O 6.01 1.83 1.42
H 6.43 0.97 1.45

---

Spider of single atoms of C and O, C19O20

Start (Å):
O 1.63 0.01 0.01
C 0.96 1.22 0.06
O -0.33 1.41 0.02
C -1.25 0.52 0.01
O -1.27 -0.59 -0.03
C -0.15 -1.42 -0.00
O 0.86 -1.13 -0.04
C 2.60 1.12 0.74
O 3.91 1.64 1.31
C 4.77 1.98 -0.02
O 5.62 2.48 -0.98
C 1.01 2.80 0.70
O 1.51 4.03 1.19
C 2.10 4.95 0.13
O 2.32 5.78 -1.03
C -1.21 2.71 0.75
O -1.69 4.01 1.15
C -2.04 4.86 0.04
O -2.31 5.76 -1.06
C -2.73 1.20 0.74
O -4.03 1.73 1.20
C -4.79 1.97 0.10
O -5.76 2.33 -0.93
C -2.76 -1.18 0.72
O -3.91 -1.80 1.08
C -4.91 -2.02 0.23
O -5.76 -2.43 -0.93
C -1.10 -2.74 0.69
O -1.54 -3.92 1.19
C -1.88 -4.85 0.19
O -2.31 -5.74 -1.06
C 1.23 -2.80 0.70
O 1.64 -3.86 1.27
C 1.99 -4.77 0.17
O 2.45 -5.85 -1.13
C 2.75 -1.14 0.81
O 3.94 -1.65 1.17
C 4.84 -2.00 0.03
O 5.77 -2.39 -1.13

Relaxed: C11O10, 2 CO2 and 6 CO (carbon monoxide)
Energy released: 2312 kcal/mol, ±2%

Relaxed positions (Å):
O (2.87, 1.69, -0.63); C (1.75, 1.59, -0.21); O (1.07, 0.39, -0.45); C (-0.14, 0.15, 0.04); O (-0.53, -1.11, -0.22); C (-1.24, -3.82, -0.51); O (-0.29, -3.77, -1.20); C (2.74, 3.98, 1.08); O (3.34, 4.99, 1.14); C (3.83, 4.03, -2.30); O (4.95, 3.91, -2.28); C (0.97, 2.59, 0.50); O (1.47, 3.87, 0.59); C (2.35, 7.89, -0.82); O (1.66, 7.00, -0.92); C (-0.25, 2.27, 0.94); O (-1.21, 5.09, 1.80); C (-0.85, 6.18, 1.61); O (-0.49, 7.27, 1.43); C (-0.87, 1.03, 0.73); O (-2.11, 0.73, 1.26); C (-2.50, -0.57, 1.22); O (-3.52, -0.91, 1.73); C (-1.64, -1.53, 0.45); O (-4.67, -2.61, -1.59); C (-5.63, -2.01, -1.33); O (-6.58, -1.40, -1.07); C (-1.95, -2.83, 0.31); O (-2.99, -3.47, 0.91); C (-3.04, -4.77, 0.52); O (-2.02, -4.98, -0.32); C (0.23, -4.70, 2.04); O (0.99, -5.29, 2.62); C (1.24, -7.39, -0.28); O (1.62, -8.16, -1.00); C (1.73, -1.75, 2.31); O (1.88, -0.63, 2.34); C (3.71, -1.45, -0.73); O (4.31, -1.30, -1.67)

Heated to 2200 K, 1.5 ps at each temperature: 2 C3O2, 3 CO2 (carbon dioxide) and 10 CO

---

Stick-man of single atoms of Mg and O, Mg7O13

Start (Å):
O 2.46 -0.09 -0.06
O 1.19 1.95 0.04
O -1.07 1.99 0.06
O -2.39 -0.12 0.02
O -1.26 -2.03 0.05
O 1.12 -1.96 -0.04
Mg -0.03 -4.66 -0.02
O 0.14 -7.28 0.01
O -0.01 -9.42 0.04
Mg -5.70 -3.56 -0.00
Mg -3.08 -4.15 0.01
O 1.40 -3.72 0.09
O 3.48 -2.27 0.03
Mg 5.56 -0.87 -0.01
O -4.05 -15.84 0.04
O -2.84 -14.02 -0.02
Mg -1.60 -12.31 -0.01
Mg 1.75 -12.26 0.00
O 2.90 -13.87 -0.01
Mg 3.89 -15.76 -0.00

Relaxed: Mg6O7, MgO2 and 2 O2 (oxygen)
Energy released: 3228 kJ/mol, ±2%

Heated to 2200 K, 1.5 ps at each temperature: Mg7O11 and O2 (oxygen)

---

Table of single atoms of H and Li, H4Li18

Start (Å):
Li (-3.39, -2.19, 0.02); Li (-1.79, -2.30, -0.04); Li (-0.11, -2.15, 0.00); Li (1.46, -2.25, -0.03); Li (3.01, -2.26, -0.01); Li (3.42, -0.98, -0.10); Li (3.43, 0.60, -0.00); Li (3.36, 2.17, 0.04); Li (1.86, 2.30, 0.12); Li (0.13, 2.26, -0.06); Li (-1.46, 2.29, -0.07); Li (-3.10, 2.23, 0.08); Li (-3.42, 0.96, -0.10); Li (-3.35, -0.71, -0.03); H (-3.53, -2.30, -1.72); H (-3.37, -2.32, -3.35); Li (-3.34, 2.33, -1.76); Li (-3.44, 2.29, -3.42); H (3.49, -2.26, -1.76); H (3.52, -2.29, -3.38); Li (3.33, 2.22, -1.61); Li (3.42, 2.27, -3.47)

Relaxed: Li18 and 2 H2
Energy released: 1003 kcal/mol, ±2%

Relaxed positions (Å):
Li -3.79 -1.81 0.78
Li -0.79 -2.77 0.76
Li -1.63 0.02 1.26
Li 1.21 -2.72 -1.40
Li 3.31 -2.29 0.96
Li 3.21 -0.25 -1.32
Li 1.66 0.00 1.08
Li 3.58 2.17 0.96
Li 0.61 2.56 1.49
Li 0.23 -0.35 -1.11
Li -1.06 1.93 -0.49
Li -2.58 2.89 1.56
Li -3.57 1.00 -0.74
Li -1.95 -1.65 -1.77
H -3.39 -2.49 -4.20
H -4.06 -2.81 -4.13
Li -2.27 3.97 -1.54
Li -1.34 1.23 -3.02
H 4.98 -0.11 -2.69
H 5.36 -0.12 -2.05
Li 1.52 2.21 -1.52
Li 0.88 -0.72 -3.54

Heated to 2200 K, 1.5 ps at each temperature: Li12, 2 Li2, 2 H2 and 2 Li